# Deprotonation enthalpies, calculated (isolated molecules, 298.15 K, from a machine-learned potential, ±0.5 kcal/mol)

## NCCC(N)CCl

ion formed: atom, deprotonation enthalpy (kcal/mol)
[NH-]C(CCl)CCN: N, 377.7
[NH-]CCC(N)CCl: N, 384.8

## N#CC1CC(F)CCC1=O

N#C[C-]1CC(F)CCC1=O: C, 335.0
N#CC1CC(F)C[CH-]C1=O: C, 349.1

## NC(=O)C1CCCC(Br)O1

[NH-]C(=O)C1CCCC(Br)O1: N, 355.9
NC(=O)[C-]1CCCC(Br)O1: C, 369.8

## CC(CC(F)(F)F)C(=O)O

CC(CC(F)(F)F)C(=O)[O-]: O, 336.9
C[C-](CC(F)(F)F)C(=O)O: C, 358.5

## COC(=O)N1CC(NC(C)=O)CC1=O

COC(=O)N1CC([N-]C(C)=O)CC1=O: N, 346.2
COC(=O)N1CC(NC(C)=O)[CH-]C1=O: C, 352.4
[CH2-]C(=O)NC1CC(=O)N(C(=O)OC)C1: C, 366.8

## OCCC1C=CCOO1

[O-]CCC1C=CCOO1: O, 368.4

## N#Cc1cc2cccc(Br)c2[nH]1

N#Cc1cc2cccc(Br)c2[n-]1: N, 329.6